Computed bond strengths of C#CCNc1cccc(F)c1 (isolated molecules, 298.15 K, from a machine-learned potential, ±0.5 kcal/mol)

| bond | radicals formed | bond dissociation enthalpy (kcal/mol) |
| --- | --- | --- |
| C-C | [C]#C + [CH2]Nc1cccc(F)c1 | 114.1 |
| C-N | C#C[CH2] + [NH]c1cccc(F)c1 | 61.0 |
| C-N | C#CC[NH] + Fc1c[c]ccc1 | 101.3 |
| C-F | C#CCNc1c[c]ccc1 + fluorine atom ([F]) | 126.7 |
| C-H | [C]#CCNc1cccc(F)c1 + hydrogen atom ([H]) | 132.9 |
| C-H | C#C[CH]Nc1cccc(F)c1 + hydrogen atom ([H]) | 80.2 |
| N-H | C#CC[N]c1cccc(F)c1 + hydrogen atom ([H]) | 89.9 |
| C-H | C#CCNc1[c]ccc(F)c1 + hydrogen atom ([H]) | 113.6 |
| C-H | C#CCNc1c[c]cc(F)c1 + hydrogen atom ([H]) | 112.8 |
| C-H | C#CCNc1cc[c]c(F)c1 + hydrogen atom ([H]) | 116.2 |
| C-H | C#CCNc1[c]c(F)ccc1 + hydrogen atom ([H]) | 115.3 |